# Tautomeric equilibria (computed, isolated molecules, 298.15 K, ±0.5 kcal/mol)

tautomer A: tautomer B; ΔH (A to B) (kcal/mol); ΔG (A to B) (kcal/mol)
COC(=O)c1c[nH]c2cc(C(F)(F)F)ccc12: COC(O)=C1C=Nc2cc(C(F)(F)F)ccc21; 30.2; 30.0
COC(=O)c1c[nH]c2cc(C(F)(F)F)ccc12: COC(=O)C1C=Nc2cc(C(F)(F)F)ccc21; 17.1; 17.1
COC(=O)C1CC(C(C)(C)C)CO1: COC(O)=C1CC(C(C)(C)C)CO1; 24.9; 24.3
COCc1cc(=O)[nH]c(=O)[nH]1: COCC1=NC(=O)N=C(O)C1; 30.5; 29.6
COCc1cc(=O)[nH]c(=O)[nH]1: COCc1cc(O)nc(=O)[nH]1; 11.3; 11.5
COCc1cc(=O)[nH]c(=O)[nH]1: COCc1cc(=O)nc(O)[nH]1; 17.3; 17.2
COCc1cc(=O)[nH]c(=O)[nH]1: COCC1=NC(O)=NC(=O)C1; 30.9; 30.1